# Isomers of C12H11FO3, calculated (gas phase, 298.15 K, machine-learned potential, ±0.3 kcal/mol)

{"isomer": "CC(=O)CC(=O)/C=C(\\O)c1ccc(F)cc1", "relative_enthalpy_kcal_per_mol": 0.0}
{"isomer": "CC(=O)CC(=O)/C=C(/O)c1ccc(F)cc1", "relative_enthalpy_kcal_per_mol": 13.7}